Calculated reaction thermochemistry (gas phase, 298.15 K, ±0.02 eV)

reaction	type	reaction enthalpy (eV)	Gibbs energy of reaction (eV)
CSC(=O)C1CC1 + hydrogen, [H][H] → CCCC(=O)SC	opening of the three-membered ring with hydrogen	-1.469	-1.131
CSC(=O)C1CC1 + methane, C → methylcyclopropane, CC1CC1 + CSC=O	exchange of groups with methane	0.547	0.467
CSC(=O)C1CC1 + hydrogen peroxide, OO → CS(=O)C(=O)C1CC1 + water, O	oxidation of the sulfur atom with hydrogen peroxide	-1.789	-1.729
CSC(=O)C1CC1 + chlorine, ClCl → CSC(=O)C1CC1Cl + hydrogen chloride, Cl	chlorination of a saturated carbon	-1.178	-1.155
N#CCC(=O)C1CC1 + hydrogen cyanide, C#N → N#CCC(O)(C#N)C1CC1	addition of hydrogen cyanide to the carbonyl group	-0.375	0.127
N#CCC(=O)C1CC1 + methylamine, CN → CN=C(CC#N)C1CC1 + water, O	imine formation with methylamine	0.056	0.130
N#CCC(=O)C1CC1 + chlorine, ClCl → N#CCC(=O)C1CC1Cl + hydrogen chloride, Cl	chlorination of a saturated carbon	-1.157	-1.133
N#CCC(=O)C1CC1 + hydroxylamine, NO → N#CCC(=NO)C1CC1 + water, O	oxime formation	-0.387	-0.317
O=C(Br)C1CC1 + chlorine, ClCl → O=C(Br)C1(Cl)CC1 + hydrogen chloride, Cl	chlorination of a saturated carbon	-1.011	-0.966
O=C(Br)C1CC1 + hydrogen, [H][H] → CC(C)C(=O)Br	opening of the three-membered ring with hydrogen	-1.566	-1.225
O=C(Br)C1CC1 + chlorine, ClCl → O=C(Br)C1CC1Cl + hydrogen chloride, Cl	chlorination of a saturated carbon	-1.133	-1.110
O=C(Br)C1CC1 + hydrogen chloride, Cl → O=C(Cl)C1CC1 + hydrogen bromide, Br	exchange of bromine for chlorine	0.043	0.043